Computed positions (Å), relaxed molecules. Atoms in the order of the SMILES, hydrogens last

22
C9H10O3
C 0.266 -3.622 1.826
O -0.327 -2.372 2.119
C -0.089 -1.359 1.245
C 0.674 -1.482 0.088
C 0.849 -0.370 -0.735
C 0.269 0.853 -0.427
C 0.436 2.002 -1.346
O 0.224 3.323 -0.799
C -0.674 2.841 -1.776
O -0.605 3.408 -3.027
C -0.486 0.963 0.743
C -0.664 -0.129 1.571
H -0.090 -4.014 0.872
H 1.354 -3.548 1.805
H -0.037 -4.290 2.626
H 1.138 -2.417 -0.181
H 1.449 -0.468 -1.631
H 1.273 1.950 -2.033
H -1.676 2.651 -1.405
H -1.120 4.219 -3.026
H -0.917 1.919 1.008
H -1.243 -0.055 2.481

SMILES: COc1ccc([C@@H]2O[C@H]2O)cc1

---

23
C7H16
C 0.273 -1.988 0.968
C 0.866 -0.597 0.781
C -0.103 0.476 0.263
C -1.220 0.713 1.279
C 0.674 1.781 0.094
C -0.748 0.067 -1.070
C 0.219 -0.253 -2.203
H -0.093 -2.397 0.027
H 1.024 -2.675 1.355
H -0.558 -1.980 1.673
H 1.719 -0.660 0.101
H 1.270 -0.247 1.736
H -0.808 0.966 2.257
H -1.858 1.539 0.958
H -1.853 -0.167 1.394
H 1.529 1.659 -0.570
H 0.032 2.564 -0.317
H 1.050 2.128 1.058
H -1.411 0.880 -1.383
H -1.396 -0.796 -0.897
H 0.864 -1.094 -1.955
H -0.328 -0.516 -3.108
H 0.856 0.598 -2.440

SMILES: CCC(C)(C)CC

---

15
C5H9N
N -1.839 1.676 -0.280
C -0.624 1.839 -0.616
C 0.468 0.801 -0.636
C 0.011 -0.591 -0.306
C -0.159 -0.984 1.136
C 0.976 -1.550 0.328
H -1.995 0.707 -0.004
H -0.324 2.840 -0.925
H 1.241 1.113 0.074
H 0.946 0.827 -1.619
H -0.694 -1.022 -1.005
H -0.973 -1.644 1.398
H 0.076 -0.237 1.879
H 0.921 -2.588 0.041
H 1.971 -1.186 0.536

SMILES: N=CCC1CC1

---

30
C12H16O2
C -3.760 0.057 0.052
C -2.406 -0.242 0.621
O -2.159 -1.119 1.408
O -1.481 0.604 0.126
C -0.118 0.357 0.540
C 0.463 -0.762 -0.283
C 0.975 -1.898 0.334
C 1.542 -2.918 -0.424
C 1.589 -2.813 -1.808
C 1.066 -1.684 -2.433
C 0.506 -0.664 -1.674
C 0.625 1.681 0.396
C 2.090 1.504 0.778
C -0.024 2.761 1.253
H -3.772 -0.229 -0.999
H -3.968 1.122 0.109
H -4.510 -0.510 0.591
H -0.132 0.059 1.590
H 0.917 -1.988 1.411
H 1.935 -3.798 0.067
H 2.027 -3.606 -2.398
H 1.095 -1.600 -3.511
H 0.096 0.210 -2.163
H 0.567 1.980 -0.654
H 2.618 2.452 0.686
H 2.589 0.772 0.146
H 2.177 1.172 1.814
H 0.508 3.704 1.140
H 0.013 2.481 2.308
H -1.065 2.918 0.978

SMILES: CC(=O)O[C@@H](c1ccccc1)C(C)C

---

14
C5H6N2S
C -2.642 -0.249 -0.334
C -1.595 -0.352 0.254
C -0.303 -0.462 0.923
C 0.823 0.155 0.069
N 0.908 -0.559 -1.181
S 0.615 1.992 -0.063
C 2.092 -0.010 0.794
N 3.086 -0.131 1.374
H -3.579 -0.168 -0.829
H -0.061 -1.513 1.081
H -0.336 0.040 1.888
H 0.016 -0.501 -1.659
H 1.611 -0.145 -1.778
H -0.635 1.903 -0.539

SMILES: C#CC[C@@](N)(S)C#N

---

30
C12H15NOS
C 1.600 -0.955 -3.099
C 0.667 -0.677 -2.190
C 0.549 0.662 -1.512
C -0.763 1.365 -1.847
C -2.015 0.673 -1.352
C -3.318 1.222 -1.868
O -1.979 -0.261 -0.580
N 0.708 0.580 -0.063
C 1.981 0.332 0.415
C 2.306 -0.212 1.603
C 1.367 -0.677 2.607
C 0.053 -0.334 2.839
C -0.517 -1.022 3.944
C 0.361 -1.879 4.542
S 1.884 -1.856 3.760
H 2.323 -0.210 -3.405
H 1.671 -1.931 -3.557
H -0.044 -1.435 -1.880
H 1.358 1.297 -1.882
H -0.849 1.500 -2.927
H -0.759 2.366 -1.404
H -3.358 2.302 -1.728
H -4.149 0.745 -1.358
H -3.390 1.033 -2.940
H -0.017 0.015 0.361
H 2.776 0.652 -0.247
H 3.359 -0.318 1.820
H -0.472 0.424 2.279
H -1.532 -0.880 4.281
H 0.195 -2.517 5.393

SMILES: C=C[C@@H](CC(C)=O)N/C=C\c1cccs1